# Computed reaction energies (gas phase, 298.15 K, machine-learned potential, ±3 kJ/mol)

| reaction | type | heat of reaction (kJ/mol) |
| --- | --- | --- |
| CC(C)(C)C(C#N)NC(=O)c1ccccc1 + nitric acid, O[N+](=O)[O-] → CC(C)(C)C(C#N)NC(=O)c1ccccc1[N+](=O)[O-] + water, O | nitration of the aromatic ring with nitric acid | -105.8 |
| CC(C)(C)C(C#N)NC(=O)c1ccccc1 + chlorine, ClCl → CC(C)(CCl)C(C#N)NC(=O)c1ccccc1 + hydrogen chloride, Cl | chlorination of a saturated carbon | -118.5 |
| CC(C)(C)C(C#N)NC(=O)c1ccccc1 + water, O → CC(C)(C)C(NC(=O)c1ccccc1)C(N)=O | addition of water to the C≡N bond | -83.8 |
| CC(C)(C)C(C#N)NC(=O)c1ccccc1 + chlorine, ClCl → CC(C)(C)C(Cl)(C#N)NC(=O)c1ccccc1 + hydrogen chloride, Cl | chlorination of a saturated carbon | -91.4 |
| CC(C)(C)C(C#N)NC(=O)c1ccccc1 + methane, C → CC(C#N)NC(=O)c1ccccc1 + isobutane, CC(C)C | exchange of groups with methane | 26.7 |
| CC(C)(C)C(C#N)NC(=O)c1ccccc1 + methane, C → CC(C)(C)C(C#N)NC=O + toluene, Cc1ccccc1 | exchange of groups with methane | 38.3 |
| CC(C)(C)C(C#N)NC(=O)c1ccccc1 + nitric acid, O[N+](=O)[O-] → CC(C)(C)C(C#N)NC(=O)c1cccc([N+](=O)[O-])c1 + water, O | nitration of the aromatic ring with nitric acid | -123.1 |
| CC(C)(C)C(C#N)NC(=O)c1ccccc1 + water, O → CC(C)(C)C(N)C#N + benzoic acid, O=C(O)c1ccccc1 | hydrolysis of the C(=O)-N bond | 16.5 |
| c1cc(C2CC2)c(C2CC2)cn1 + hydrogen, [H][H] → CCCc1ccncc1C1CC1 | opening of the three-membered ring with hydrogen | -149.9 |
| c1cc(C2CC2)c(C2CC2)cn1 + chlorine, ClCl → ClC1CC1c1cnccc1C1CC1 + hydrogen chloride, Cl | chlorination of a saturated carbon | -120.1 |
| c1cc(C2CC2)c(C2CC2)cn1 + nitric acid, O[N+](=O)[O-] → O=[N+]([O-])c1cc(C2CC2)c(C2CC2)cn1 + water, O | nitration of the aromatic ring with nitric acid | -126.0 |
| c1cc(C2CC2)c(C2CC2)cn1 + chlorine, ClCl → ClC1CC1c1ccncc1C1CC1 + hydrogen chloride, Cl | chlorination of a saturated carbon | -117.8 |
| c1cc(C2CC2)c(C2CC2)cn1 + chlorine, ClCl → Clc1nccc(C2CC2)c1C1CC1 + hydrogen chloride, Cl | chlorination of the aromatic ring | -124.7 |
| c1cc(C2CC2)c(C2CC2)cn1 + nitric acid, O[N+](=O)[O-] → O=[N+]([O-])c1cncc(C2CC2)c1C1CC1 + water, O | nitration of the aromatic ring with nitric acid | -106.7 |
| c1cc(C2CC2)c(C2CC2)cn1 + hydrogen, [H][H] → CC(C)c1ccncc1C1CC1 | opening of the three-membered ring with hydrogen | -151.0 |
| c1cc(C2CC2)c(C2CC2)cn1 + chlorine, ClCl → Clc1cncc(C2CC2)c1C1CC1 + hydrogen chloride, Cl | chlorination of the aromatic ring | -112.6 |
| COC(C)=NCc1cccs1 + chlorine, ClCl → COC(C)=NCc1cc(Cl)cs1 + hydrogen chloride, Cl | chlorination of the aromatic ring | -115.8 |
| COC(C)=NCc1cccs1 + methane, C → ethane, CC + COC=NCc1cccs1 | exchange of groups with methane | 30.6 |
| COC(C)=NCc1cccs1 + nitric acid, O[N+](=O)[O-] → COC(C)=NCc1cc([N+](=O)[O-])cs1 + water, O | nitration of the aromatic ring with nitric acid | -124.8 |
| COC(C)=NCc1cccs1 + nitric acid, O[N+](=O)[O-] → COC(C)=NCc1ccc([N+](=O)[O-])s1 + water, O | nitration of the aromatic ring with nitric acid | -115.1 |
| COC(C)=NCc1cccs1 + chlorine, ClCl → COC(C)=NCc1ccc(Cl)s1 + hydrogen chloride, Cl | chlorination of the aromatic ring | -107.2 |
| COC(C)=NCc1cccs1 + chlorine, ClCl → COC(CCl)=NCc1cccs1 + hydrogen chloride, Cl | chlorination of a saturated carbon | -100.6 |
| COC(C)=NCc1cccs1 + hydrogen, [H][H] → COC(C)NCc1cccs1 | hydrogenation of the C=N bond | -58.0 |
| COC(C)=NCc1cccs1 + chlorine, ClCl → CC(=NCc1cccs1)OCCl + hydrogen chloride, Cl | chlorination of a saturated carbon | -123.0 |